Calculated interaction energies (gas phase, molecules kept rigid in the shapes that they have in contact, zero with the same shapes far apart, from a machine-learned potential, ±0.1 kcal/mol):

C/N=C/COC and benzene, c1ccccc1, N···C

{"distance_angstrom": 3.03, "energy_kcal_per_mol": -2.4}
{"distance_angstrom": 3.23, "energy_kcal_per_mol": -3.7}
{"distance_angstrom": 3.43, "energy_kcal_per_mol": -4.0}
{"distance_angstrom": 3.63, "energy_kcal_per_mol": -3.8}
{"distance_angstrom": 3.83, "energy_kcal_per_mol": -3.5}
{"distance_angstrom": 4.13, "energy_kcal_per_mol": -2.8}
{"distance_angstrom": 4.43, "energy_kcal_per_mol": -2.2}
{"distance_angstrom": 4.93, "energy_kcal_per_mol": -1.5}
{"distance_angstrom": 5.43, "energy_kcal_per_mol": -0.9}
{"distance_angstrom": 6.43, "energy_kcal_per_mol": -0.4}
{"distance_angstrom": 7.43, "energy_kcal_per_mol": -0.2}
{"distance_angstrom": 9.43, "energy_kcal_per_mol": 0.0}

hydrogen fluoride, F and hydrogen peroxide, OO, H···O

{"distance_angstrom": 1.35, "energy_kcal_per_mol": 0.8}
{"distance_angstrom": 1.55, "energy_kcal_per_mol": -6.3}
{"distance_angstrom": 1.75, "energy_kcal_per_mol": -7.7}
{"distance_angstrom": 1.95, "energy_kcal_per_mol": -7.0}
{"distance_angstrom": 2.15, "energy_kcal_per_mol": -5.7}
{"distance_angstrom": 2.45, "energy_kcal_per_mol": -3.9}
{"distance_angstrom": 2.75, "energy_kcal_per_mol": -2.5}
{"distance_angstrom": 3.25, "energy_kcal_per_mol": -1.2}
{"distance_angstrom": 3.75, "energy_kcal_per_mol": -0.5}
{"distance_angstrom": 4.75, "energy_kcal_per_mol": -0.1}
{"distance_angstrom": 5.75, "energy_kcal_per_mol": 0.0}
{"distance_angstrom": 7.75, "energy_kcal_per_mol": 0.0}

O=C=NCC=O and aniline, Nc1ccccc1, C···N

{"distance_angstrom": 2.65, "energy_kcal_per_mol": -4.3}
{"distance_angstrom": 2.85, "energy_kcal_per_mol": -6.5}
{"distance_angstrom": 3.05, "energy_kcal_per_mol": -7.0}
{"distance_angstrom": 3.25, "energy_kcal_per_mol": -6.7}
{"distance_angstrom": 3.45, "energy_kcal_per_mol": -6.1}
{"distance_angstrom": 3.75, "energy_kcal_per_mol": -5.0}
{"distance_angstrom": 4.05, "energy_kcal_per_mol": -4.0}
{"distance_angstrom": 4.55, "energy_kcal_per_mol": -2.7}
{"distance_angstrom": 5.05, "energy_kcal_per_mol": -1.9}
{"distance_angstrom": 6.05, "energy_kcal_per_mol": -1.0}
{"distance_angstrom": 7.05, "energy_kcal_per_mol": -0.6}
{"distance_angstrom": 9.05, "energy_kcal_per_mol": -0.2}

S/C=C/C1CC1 and pyrrole, c1cc[nH]c1, S···H

{"distance_angstrom": 2.24, "energy_kcal_per_mol": -3.5}
{"distance_angstrom": 2.44, "energy_kcal_per_mol": -5.5}
{"distance_angstrom": 2.64, "energy_kcal_per_mol": -6.0}
{"distance_angstrom": 2.84, "energy_kcal_per_mol": -5.7}
{"distance_angstrom": 3.04, "energy_kcal_per_mol": -5.1}
{"distance_angstrom": 3.34, "energy_kcal_per_mol": -4.1}
{"distance_angstrom": 3.64, "energy_kcal_per_mol": -3.2}
{"distance_angstrom": 4.14, "energy_kcal_per_mol": -2.0}
{"distance_angstrom": 4.64, "energy_kcal_per_mol": -1.3}
{"distance_angstrom": 5.64, "energy_kcal_per_mol": -0.5}
{"distance_angstrom": 6.64, "energy_kcal_per_mol": -0.2}
{"distance_angstrom": 8.64, "energy_kcal_per_mol": -0.1}

fluorobenzene, Fc1ccccc1 and bromine, BrBr, C···Br

{"distance_angstrom": 2.70, "energy_kcal_per_mol": -1.4}
{"distance_angstrom": 2.90, "energy_kcal_per_mol": -3.3}
{"distance_angstrom": 3.10, "energy_kcal_per_mol": -3.8}
{"distance_angstrom": 3.30, "energy_kcal_per_mol": -3.6}
{"distance_angstrom": 3.50, "energy_kcal_per_mol": -3.1}
{"distance_angstrom": 3.80, "energy_kcal_per_mol": -2.4}
{"distance_angstrom": 4.10, "energy_kcal_per_mol": -1.7}
{"distance_angstrom": 4.60, "energy_kcal_per_mol": -1.0}
{"distance_angstrom": 5.10, "energy_kcal_per_mol": -0.6}
{"distance_angstrom": 6.10, "energy_kcal_per_mol": -0.2}
{"distance_angstrom": 7.10, "energy_kcal_per_mol": -0.1}
{"distance_angstrom": 9.10, "energy_kcal_per_mol": 0.0}

Br[C@@H]1C=CCC1 and benzene, c1ccccc1, Br···C

{"distance_angstrom": 3.49, "energy_kcal_per_mol": -2.2}
{"distance_angstrom": 3.69, "energy_kcal_per_mol": -3.9}
{"distance_angstrom": 3.89, "energy_kcal_per_mol": -4.3}
{"distance_angstrom": 4.09, "energy_kcal_per_mol": -4.1}
{"distance_angstrom": 4.29, "energy_kcal_per_mol": -3.6}
{"distance_angstrom": 4.59, "energy_kcal_per_mol": -2.8}
{"distance_angstrom": 4.89, "energy_kcal_per_mol": -2.1}
{"distance_angstrom": 5.39, "energy_kcal_per_mol": -1.3}
{"distance_angstrom": 5.89, "energy_kcal_per_mol": -0.8}
{"distance_angstrom": 6.89, "energy_kcal_per_mol": -0.3}
{"distance_angstrom": 7.89, "energy_kcal_per_mol": -0.2}
{"distance_angstrom": 9.89, "energy_kcal_per_mol": -0.1}